**Calculated electron affinities of radicals (gas phase, 298.15 K, ±0.5 kcal/mol)**

radical: anion, electron affinity (kcal/mol)
- C=C[C](CC(C=C)CF)C(=O)O: C=C[C-](CC(C=C)CF)C(=O)O, 45.7
- C=CC(CF)CC(C=C)C([O])=O: C=CC(CF)CC(C=C)C(=O)[O-], 87.1